**Bond lengths and angles of Cc1ccc2nc(O)[nH]c2c1, computed (gas phase, atoms numbered as in the SMILES, hydrogens last)**

| bond | length (Å) |
| --- | --- |
| C1-C2 | 1.504 |
| C2:C3 | 1.405 |
| C3:C4 | 1.389 |
| C4:C5 | 1.390 |
| C5:N6 | 1.396 |
| N6:C7 | 1.296 |
| C7-O8 | 1.336 |
| C7:N9 | 1.361 |
| N9:C10 | 1.388 |
| C10:C11 | 1.387 |
| C11:C2 | 1.393 |
| C10:C5 | 1.404 |

| angle | value (degrees) |
| --- | --- |
| C1-C2-C3 | 120.0 |
| C1-C2-C11 | 120.2 |
| C3-C2-C11 | 119.8 |
| C2-C3-C4 | 122.5 |
| C3-C4-C5 | 117.9 |
| C4-C5-N6 | 130.1 |
| C4-C5-C10 | 119.4 |
| N6-C5-C10 | 110.5 |
| C5-N6-C7 | 103.6 |
| N6-C7-O8 | 126.4 |
| N6-C7-N9 | 115.3 |
| O8-C7-N9 | 118.3 |
| C7-N9-C10 | 105.9 |
| N9-C10-C11 | 132.4 |